**Electron affinities of radicals (calculated, gas phase, 298.15 K, ±2 kJ/mol)**

| radical | anion | electron affinity (kJ/mol) |
| --- | --- | --- |
| CC(C)C=NC[NH] | CC(C)C=NC[NH-] | 94.2 |
| CC(C)(C)CN=CC[NH] | CC(C)(C)CN=CC[NH-] | 104.6 |
| CC(C)CN=CC[NH] | CC(C)CN=CC[NH-] | 105.8 |
| CC=N[CH]C#N | CC=N[CH-]C#N | 164.6 |
| CC(C)(C)CN=CCC[O] | CC(C)(C)CN=CCC[O-] | 209.7 |
| [CH2]C(=O)OCN=Cc1ccncc1 | [CH2-]C(=O)OCN=Cc1ccncc1 | 220.5 |